**Reaction enthalpies from bond strengths, calculated (gas phase, 298.15 K, bond dissociation enthalpies in kJ/mol, from a machine-learned potential, ±3 kJ/mol)**

CC(C)(C)c1ccc2cc(Br)oc2c1 + ClCl -> CCl + CC(C)(Cl)c1ccc2cc(Br)oc2c1
Broken: C-C in CC(C)(C)c1ccc2cc(Br)oc2c1 315.1, Cl-Cl in ClCl 242.0
Formed: C-Cl in CCl 349.7, C-Cl in CC(C)(Cl)c1ccc2cc(Br)oc2c1 301.2
ΔH = 557.1 - 650.9 = -93.8 kJ/mol

CC(C)(C)c1ccc2cc(C(=O)O)oc2c1 + ClCl -> O=C(O)c1cc2ccc(Cl)cc2o1 + CC(C)(C)Cl
Broken: C-C in CC(C)(C)c1ccc2cc(C(=O)O)oc2c1 414.4, Cl-Cl in ClCl 242.0
Formed: C-Cl in O=C(O)c1cc2ccc(Cl)cc2o1 403.9, C-Cl in CC(C)(C)Cl 357.3
ΔH = 656.4 - 761.2 = -104.8 kJ/mol